## Computed enthalpies of isomers (gas phase, 298.15 K, ±0.9 kJ/mol)

### C9H13N

isomer	enthalpy above the lowest of these (kJ/mol)
CC(C)/C=C/C=C/CC#N	0.0
CC(C)/C=C\C=C\CC#N	4.7
CC(C)/C=C/C=C\CC#N	8.4
CC(C)/C=C\C=C/CC#N	14.7

### C9H13F4NO3S2

isomer	enthalpy above the lowest of these (kJ/mol)
CO[C@@]1(S)C[C@](C=O)(C(F)(F)F)O[C@](F)(N(C)C)S1	0.0
CO[C@@]1(S)C[C@@](C=O)(C(F)(F)F)O[C@](F)(N(C)C)S1	10.3
CO[C@@]1(S)C[C@@](C=O)(C(F)(F)F)O[C@@](F)(N(C)C)S1	11.2

### C12H13FO

isomer	enthalpy above the lowest of these (kJ/mol)
C=C(/C=C/c1ccc(F)cc1)CCO	0.0
C=C(/C=C\c1ccc(F)cc1)CCO	21.4

### C7H11NO2

isomer	enthalpy above the lowest of these (kJ/mol)
C=CCN/C=C\C(=O)OC	0.0
C=CCN/C=C/C(=O)OC	14.5

### C11H20N4O3S3

isomer	enthalpy above the lowest of these (kJ/mol)
CC(C)C(C)(C)[C@@H]1NC[C@](Sc2nnco2)(S(N)(=O)=O)S1	0.0
CC(C)C(C)(C)[C@@H]1NC[C@@](Sc2nnco2)(S(N)(=O)=O)S1	5.6

### C4H7N5O

isomer	enthalpy above the lowest of these (kJ/mol)
CNc1nn[nH]c1/C=N\O	0.0
CNc1nn[nH]c1/C=N/O	4.4

### C3H5NOS

isomer	enthalpy above the lowest of these (kJ/mol)
O=CC/N=C\S	0.0
O=CC/N=C/S	2.6

### C15H25NO3S

isomer	enthalpy above the lowest of these (kJ/mol)
O[C@@H]1CO[C@@]2([C@@H](O)[C@H]3CN[C@H]4SCCC[C@@H]34)CCC[C@@H]12	0.0
O[C@@H]1CO[C@@]2([C@@H](O)[C@@H]3CN[C@H]4SCCC[C@@H]34)CCC[C@H]12	60.5
O[C@@H]1CO[C@@]2([C@@H](O)[C@@H]3CN[C@@H]4SCCC[C@H]34)CCC[C@H]12	64.2
O[C@@H]1CO[C@@]2([C@@H](O)[C@H]3CN[C@@H]4SCCC[C@@H]34)CCC[C@H]12	78.6